Heats of reaction, calculated (isolated molecules, 298.15 K, machine-learned potential, ±0.7 kcal/mol)

reaction                                                                                                        reaction enthalpy (kcal/mol)  ΔG (kcal/mol)
COC(CCN)C(=O)O + methanol (CO) → COC(=O)C(CCN)OC + water (O)                                                    -4.5                          -4.7
COCC(N)C(=O)O → COCCN + carbon dioxide (O=C=O)                                                                  -4.5                          -15.5
COCCC(B(O)O)C(=O)O + methane (C) → CC(B(O)O)C(=O)O + CCOC                                                       2.6                           0.0
COc1ccc(CC(C#N)C(=O)O)cc1 + water (O) → COc1ccc(CC(C(N)=O)C(=O)O)cc1                                            -22.5                         -10.5
COc1ccc(CCC(=O)O)cc1 + methylamine (CN) → CNC(=O)CCc1ccc(OC)cc1 + water (O)                                     -7.2                          -6.4
CP(C)CCC(=O)O + chlorine (ClCl) → CP(CCl)CCC(=O)O + hydrogen chloride (Cl)                                      -27.4                         -26.5
CS(=O)(=O)C(CC#N)C(=O)O → CS(=O)(=O)CCC#N + carbon dioxide (O=C=O)                                              -10.7                         -21.4
CS(=O)(=O)CC(C(=O)O)C1CCC1 + hydrogen ([H][H]) → CCC(C)C(CS(C)(=O)=O)C(=O)O                                     -33.6                         -26.3
CS(=O)(=O)CC(C(=O)O)S(C)(=O)=O + chlorine (ClCl) → CS(=O)(=O)CC(Cl)(C(=O)O)S(C)(=O)=O + hydrogen chloride (Cl)  -19.8                         -18.6
CSCC(C(C)=O)C(=O)O + hydroxylamine (NO) → CSCC(C(=O)O)C(C)=NO + water (O)                                       -10.9                         -10.4
CSCC(CCl)C(=O)O + water (O) → CSCC(CO)C(=O)O + hydrogen chloride (Cl)                                           4.5                           5.2
C[Si](C)(C)CC(C(=O)O)C(=O)O + methanol (CO) → COC(=O)C(C[Si](C)(C)C)C(=O)O + water (O)                          -6.3                          -4.3